Calculated geometry of C[S@@](=O)C[C@H](Cl)Br, C3H6BrClOS (isolated molecules, Å, at the energy minimum)

Rotational constants (GHz): 2.043, 0.599, 0.515

13
C[S@@](=O)C[C@H](Cl)Br
Br -0.004 -2.246 -2.576
H 0.791 0.073 -0.988
Cl -1.774 -2.393 -0.097
O -1.427 1.470 0.037
H 0.597 2.196 2.031
C 0.885 1.428 1.318
H -1.550 -0.595 -1.573
S -0.615 0.550 0.868
C -0.849 -1.286 -1.118
C 0.204 -0.558 -0.320
H 1.307 1.884 0.424
H 1.587 0.735 1.780
H 0.847 -1.258 0.214